# Bonds broken and formed, calculated (isolated molecules, 298.15 K, bond dissociation enthalpies in kcal/mol, ±0.7 kcal/mol)

CSCN(C=O)Cc1ccc(C(F)(F)F)cc1 + CCl -> C + CSC(Cl)N(C=O)Cc1ccc(C(F)(F)F)cc1
Broken: H-C in CSCN(C=O)Cc1ccc(C(F)(F)F)cc1 93.3, C-Cl in CCl 83.6
Formed: H-C in C 104.7, C-Cl in CSC(Cl)N(C=O)Cc1ccc(C(F)(F)F)cc1 76.2
ΔH = 176.9 - 180.9 = -4.0 kcal/mol